Isomers, calculated (isolated molecules, 298.15 K):

C6H10O5Si (±0.02 eV):

isomer	relative enthalpy (eV)
O=C(O)CCC(=O)OC(=O)C[SiH3]	0.000
CC(=O)OCC(=O)OC(=O)C[SiH3]	0.463
COC(=O)CC(=O)OC(=O)C[SiH3]	0.556

C6H7NO4 (±0.009 eV):

isomer	relative enthalpy (eV)
C=C[C@H]1C[C@H]([N+](=O)[O-])C(=O)O1	0.000
C=C[C@H]1C[C@@H]([N+](=O)[O-])C(=O)O1	0.010